## Effects of one substituent, calculated (gas phase, 298.15 K, ±0.5 kcal/mol)

### Bond dissociation enthalpy

substituent: molecule | product | bond dissociation enthalpy (kcal/mol)
- silyl: COC(=O)C=C=CC[SiH3] | COC(=O)C=C=[C]C[SiH3] + [H] | 84.8
- H: CC=C=CC(=O)OC | C[C]=C=CC(=O)OC + [H] | 85.6
- methoxymethyl: COCCC=C=CC(=O)OC | COCC[C]=C=CC(=O)OC + [H] | 86.0
- methylsulfinyl: COC(=O)C=C=CCS(C)=O | COC(=O)C=C=[C]CS(C)=O + [H] | 86.7
- cyanomethyl: COC(=O)C=C=CCCC#N | COC(=O)C=C=[C]CCC#N + [H] | 87.4
- mercapto: COC(=O)C=C=CCS | COC(=O)C=C=[C]CS + [H] | 88.1
- hydroxy: COC(=O)C=C=CCO | COC(=O)C=C=[C]CO + [H] | 88.4

### Deprotonation enthalpy

substituent: molecule | product | deprotonation enthalpy (kcal/mol)
- carboxy: C[Si](C)(C)CC(C(=O)O)C(=O)O | C[Si](C)(C)CC(C(=O)[O-])C(=O)O | 317.8
- formyl: C[Si](C)(C)CC(C=O)C(=O)O | C[Si](C)(C)CC(C=O)C(=O)[O-] | 330.6
- chloro: C[Si](C)(C)CC(Cl)C(=O)O | C[Si](C)(C)CC(Cl)C(=O)[O-] | 330.7
- difluoromethyl: C[Si](C)(C)CC(C(=O)O)C(F)F | C[Si](C)(C)CC(C(=O)[O-])C(F)F | 331.5
- cyclobutyl: C[Si](C)(C)CC(C(=O)O)C1CCC1 | C[Si](C)(C)CC(C(=O)[O-])C1CCC1 | 340.3
- H: C[Si](C)(C)CCC(=O)O | C[Si](C)(C)CCC(=O)[O-] | 343.7